## Calculated interaction energies (isolated molecules, molecules kept rigid in the shapes that they have in contact, zero with the same shapes far apart, ±0.004 eV)

### CSCC#N and Cc1ccccc1, C···C

distance (Å): interaction energy (eV)
2.91: -0.151
3.11: -0.258
3.31: -0.282
3.51: -0.268
3.71: -0.237
4.01: -0.187
4.31: -0.142
4.81: -0.090
5.31: -0.057
6.31: -0.026
7.31: -0.014
9.31: -0.005

### [Cl-] and NC(N)=O, Cl···H

1.86: -1.026
2.06: -1.225
2.26: -1.274
2.46: -1.243
2.66: -1.173
2.96: -1.039
3.26: -0.902
3.76: -0.705
4.26: -0.555
5.26: -0.365
6.26: -0.253
8.26: -0.144

### COC(=O)OC and ClC(Cl)Cl, C···Cl

2.92: -0.102
3.12: -0.235
3.32: -0.264
3.52: -0.248
3.72: -0.215
4.02: -0.162
4.32: -0.118
4.82: -0.069
5.32: -0.041
6.32: -0.016
7.32: -0.008
9.32: -0.002